Geometry, calculated (gas phase, Å, at the energy minimum):

33
C12H16N2O2S
H -0.6222 -2.6819 2.0066
H -2.9881 1.7282 0.7397
C -1.2600 -0.6525 1.7411
N 3.8130 0.8155 -2.5816
H -3.1006 0.7879 4.2592
C -0.1146 -0.8521 -0.7808
H -2.6797 2.6297 2.9374
H 2.7146 -1.3495 -1.3446
H -1.0664 -0.4192 3.8455
S 0.6436 -0.9572 -2.3649
H 1.8880 1.5491 -1.8949
C -0.7295 0.3303 -0.3963
C -0.0664 -1.9499 0.0757
H -1.4423 2.5663 0.9009
H -2.3741 -1.4922 3.3595
C 2.6868 0.8580 -1.6181
H 2.6044 -0.1001 -4.1381
C -1.3080 0.4367 0.8671
O 0.5893 -2.3189 -2.8132
C -1.8678 -0.5568 3.1168
N -2.1581 1.7978 2.6999
C 2.3377 -0.5856 -2.0195
H -0.7704 1.1568 -1.0942
H 0.3891 -2.8726 -0.2545
H 3.8893 1.6390 -3.1626
C -2.8290 0.6139 3.2197
O 0.1158 0.0984 -3.1835
C -0.6395 -1.8362 1.3312
H 3.9155 -1.1429 -3.5197
H 2.9827 1.0199 -0.5844
C 3.2124 -0.3541 -3.2680
H -3.7504 0.3842 2.6634
C -2.0153 1.7098 1.2557
SMILES: O=S(=O)(c1ccc2c(c1)CNCC2)C1CNC1

24
C10H10O4
H -0.0748 3.5411 0.2483
H 2.3982 1.4994 -0.9964
C -0.4321 -0.4514 -0.6967
H 0.7126 -2.2147 -0.2573
O 0.3855 2.9336 -0.3461
O 2.3644 -0.1216 1.6989
H 1.7628 0.5927 1.9872
H -3.6683 0.0240 0.2224
C -2.7091 -0.4650 0.1260
O 0.7896 1.9747 1.6230
C -2.5109 -1.7262 0.6754
C -0.2444 -1.7212 -0.1471
H 0.3066 1.0060 -2.0801
C 0.6976 0.2555 -1.3958
O 3.1132 -0.9033 -0.2311
H -1.8336 1.1451 -0.9920
H -3.3135 -2.2200 1.2042
H -1.1187 -3.3366 0.9545
C -1.2771 -2.3532 0.5353
C 0.9179 1.9752 0.4189
C -1.6743 0.1672 -0.5553
H 1.3007 -0.4488 -1.9652
C 1.6604 0.9542 -0.4047
C 2.4472 -0.1068 0.3738
SMILES: O=C(O)C(Cc1ccccc1)C(=O)O

19
C6H11ClO
Cl 2.5303 -0.1361 -1.3052
C -0.3794 -1.2983 2.5741
H 0.2844 2.2915 -2.0836
H 0.7362 -1.7639 0.2763
C 0.8900 -0.7643 0.7013
H 1.1525 1.2440 -0.0004
H -0.3568 -0.7158 -1.8136
H -1.2325 -0.9554 3.1515
H 1.8164 -0.7823 1.2847
C 1.0095 0.2492 -0.4196
H -2.3011 0.7592 -1.2866
H -1.2551 1.7408 -0.1686
C -0.3988 1.4635 -2.2041
H -0.7595 1.3146 -3.2095
C -1.3164 1.1371 -1.0610
C -0.1458 0.2460 -1.3652
H -0.5783 -2.3071 2.2006
H 0.5041 -1.3313 3.2186
O -0.1996 -0.3912 1.5101
SMILES: COC[C@@H](Cl)C1CC1

48
C16H24N4O3S
O 0.8201 -1.6888 -0.9136
H 4.7260 -1.7826 -0.4627
C -2.8040 1.9399 0.7430
S 2.7233 1.0770 -1.4771
C -3.5872 2.2179 1.9963
C -2.0816 -1.4869 -0.3188
O -1.7318 2.4881 0.5147
C 3.8027 -1.2719 -0.7411
C 3.1112 -0.6919 0.4873
C 1.9787 -1.1726 2.7093
H -0.2694 1.1064 2.0453
H -3.0045 1.8729 2.8482
H 1.1204 2.1557 0.5525
H -0.9348 -0.1478 -3.2035
H 1.1100 1.2830 3.1270
N -0.3691 0.1998 -0.6583
H -4.1414 0.5058 0.1875
C -1.5657 -0.4033 -1.1817
H 3.1386 -1.9869 -1.2206
H -4.4965 -0.4206 -1.8668
C 1.9848 0.2387 -0.0105
N -2.6116 -2.2897 0.3241
H 4.1524 -0.4093 -2.7195
H -3.7149 3.2931 2.0913
H 3.8266 -0.0202 0.9785
H 2.6056 -0.4307 3.2187
H 2.0332 -2.4765 1.0221
C -3.6375 0.0313 -2.3657
H 5.0233 0.3987 -1.4062
O 0.7359 -0.5883 2.3476
H 3.5825 -2.2776 1.8398
C -1.4831 -0.9030 -2.6361
H -0.9669 -1.8518 -2.7267
H 1.7544 -1.9667 3.4211
H -4.0112 0.7992 -3.0416
C 0.7666 0.8144 2.1983
C -2.6827 0.6543 -1.3335
H -3.2298 -1.9056 -2.8656
H 2.5813 1.7131 1.3856
H -2.1995 1.5430 -1.7400
N -3.3516 1.0471 -0.1191
H -4.5594 1.7319 2.0073
C 0.7744 -0.5279 -0.5423
C 4.0975 -0.1055 -1.6772
C 2.6879 -1.7487 1.4993
N -2.8676 -0.9907 -3.0915
C 1.6325 1.3146 1.0260
H -0.4682 1.1194 -0.2512
SMILES: CC(=O)N[C@@H]1CNC[C@@]1(C#N)NC(=O)[C@@]12CCOCC[C@H]1CCS2